Effects of one substituent, calculated (isolated molecules, 298.15 K, ±3 kJ/mol)

Bond dissociation enthalpy:

substituent: molecule | product | bond dissociation enthalpy (kJ/mol)
methoxycarbonyl: COC(=O)COCN | COC(=O)C[O] + [CH2]N | 358.9
phenyl: NCOCc1ccccc1 | [CH2]N + [O]Cc1ccccc1 | 350.8
amino: NCOCN | [CH2]N + NC[O] | 346.4
2-hydroxyethyl: NCOCCCO | [CH2]N + [O]CCCO | 351.2
chloro: NCOCCl | [CH2]N + [O]CCl | 352.5
cyano: N#CCOCN | N#CC[O] + [CH2]N | 362.3
vinyl: C=CCOCN | C=CC[O] + [CH2]N | 351.9
aminomethyl: NCCOCN | NCC[O] + [CH2]N | 351.4
carboxy: NCOCC(=O)O | [CH2]N + [O]CC(=O)O | 356.6
mercapto: NCOCS | [CH2]N + [O]CS | 350.8
acetoxy: CC(=O)OCOCN | CC(=O)OC[O] + [CH2]N | 344.8
hydroxymethyl: NCOCCO | [CH2]N + [O]CCO | 351.6

Deprotonation enthalpy:

substituent: molecule | product | deprotonation enthalpy (kJ/mol)
methylsulfonyl: CC(C)(C)c1cccc(CCS(C)(=O)=O)c1 | CC(C)(C)c1cccc(C[CH-]S(C)(=O)=O)c1 | 1529.3
acetyl: CC(=O)CCc1cccc(C(C)(C)C)c1 | CC(=O)[CH-]Cc1cccc(C(C)(C)C)c1 | 1507.8
nitro: CC(C)(C)c1cccc(CC[N+](=O)[O-])c1 | CC(C)(C)c1cccc(C[CH-][N+](=O)[O-])c1 | 1468.8
formyl: CC(C)(C)c1cccc(CCC=O)c1 | CC(C)(C)c1cccc(C[CH-]C=O)c1 | 1494.0
carboxy: CC(C)(C)c1cccc(CCC(=O)O)c1 | CC(C)(C)c1cccc(C[CH-]C(=O)O)c1 | 1518.7
cyano: CC(C)(C)c1cccc(CCC#N)c1 | CC(C)(C)c1cccc(C[CH-]C#N)c1 | 1548.8
methoxycarbonyl: COC(=O)CCc1cccc(C(C)(C)C)c1 | COC(=O)[CH-]Cc1cccc(C(C)(C)C)c1 | 1532.0
carbamoyl: CC(C)(C)c1cccc(CCC(N)=O)c1 | CC(C)(C)c1cccc(C[CH-]C(N)=O)c1 | 1545.6

Hydrolysis of the C(=O)-O bond with O:

substituent: molecule | product | reaction enthalpy (kJ/mol)
amino: Nc1cccc(C(=O)OCBr)c1 | Nc1cccc(C(=O)O)c1 + OCBr | -3.4
hydroxy: O=C(OCBr)c1cccc(O)c1 | O=C(O)c1cccc(O)c1 + OCBr | -3.9
methylthio: CSc1cccc(C(=O)OCBr)c1 | CSc1cccc(C(=O)O)c1 + OCBr | 1.2
methyl: Cc1cccc(C(=O)OCBr)c1 | Cc1cccc(C(=O)O)c1 + OCBr | 3.7
ethyl: CCc1cccc(C(=O)OCBr)c1 | CCc1cccc(C(=O)O)c1 + OCBr | 3.7
methoxy: COc1cccc(C(=O)OCBr)c1 | COc1cccc(C(=O)O)c1 + OCBr | 3.6
carbamoyl: NC(=O)c1cccc(C(=O)OCBr)c1 | NC(=O)c1cccc(C(=O)O)c1 + OCBr | 3.1
trifluoromethyl: O=C(OCBr)c1cccc(C(F)(F)F)c1 | O=C(O)c1cccc(C(F)(F)F)c1 + OCBr | 2.7
bromo: O=C(OCBr)c1cccc(Br)c1 | O=C(O)c1cccc(Br)c1 + OCBr | 2.7
carboxy: O=C(O)c1cccc(C(=O)OCBr)c1 | O=C(O)c1cccc(C(=O)O)c1 + OCBr | 3.1
phenyl: O=C(OCBr)c1cccc(-c2ccccc2)c1 | O=C(O)c1cccc(-c2ccccc2)c1 + OCBr | 3.7
hydroxymethyl: O=C(OCBr)c1cccc(CO)c1 | O=C(O)c1cccc(CO)c1 + OCBr | -3.7